# Conformers (calculated, gas phase, atoms numbered as in the SMILES, hydrogens last, ±0.4 kJ/mol)

## O=C[C@@H](Nc1cnsc1)N1CCCO1

| conformer | shape | ΔE (kJ/mol) |
| --- | --- | --- |
| 1 | O1-C2-C3-N4 5°; C2-C3-N4-C5 -137°; C3-N4-C5-C6 150°; C2-C3-N10-C11 -80°; hydrogen bond N4-H···O1 2.14 Å | 0.00 |
| 2 | O1-C2-C3-N4 125°; C2-C3-N4-C5 -86°; C3-N4-C5-C6 -161°; C2-C3-N10-C11 77° | 9.83 |
| 3 | O1-C2-C3-N4 3°; C2-C3-N4-C5 -112°; C3-N4-C5-C6 -49°; C2-C3-N10-C11 176° | 12.21 |
| 4 | O1-C2-C3-N4 13°; C2-C3-N4-C5 -154°; C3-N4-C5-C6 157°; C2-C3-N10-C11 -54° | 13.35 |
| 5 | O1-C2-C3-N4 7°; C2-C3-N4-C5 -132°; C3-N4-C5-C6 161°; C2-C3-N10-C11 179°; hydrogen bond N4-H···O1 2.12 Å | 14.28 |

## CS(=O)(=O)[C@@H](CO)NC(=O)c1ccccc1

| conformer | shape | ΔE (kJ/mol) |
| --- | --- | --- |
| 1 | C1-S2-C5-C6 -170°; S2-C5-C6-O7 78°; C5-C6-O7-H23 -66°; S2-C5-N8-C9 94°; C5-N8-C9-O10 -7°; hydrogen bond O7-H···O3 2.08 Å | 0.00 |
| 2 | C1-S2-C5-C6 164°; S2-C5-C6-O7 -74°; C5-C6-O7-H23 61°; S2-C5-N8-C9 98°; C5-N8-C9-O10 7°; hydrogen bond O7-H···O3 2.04 Å | 11.07 |